Bond lengths and angles (computed, gas phase, atoms numbered as in the SMILES, hydrogens last)

COCC(=N)Oc1ccccc1:

bond: length (Å)
C1-O2: 1.411
O2-C3: 1.400
C3-C4: 1.503
C4=N5: 1.259
C4-O6: 1.359
O6-C7: 1.392
C7:C8: 1.384
C8:C9: 1.392
C9:C10: 1.389
C10:C11: 1.392
C11:C12: 1.389
C12:C7: 1.386
C1-H13: 1.085
C1-H14: 1.093
C1-H15: 1.093
C3-H16: 1.096
C3-H17: 1.096
N5-H18: 1.016
C8-H19: 1.080
C9-H20: 1.081
C10-H21: 1.080
C11-H22: 1.081
C12-H23: 1.080

angle: value (degrees)
C1-O2-C3: 111.5
O2-C3-C4: 108.7
C3-C4-N5: 128.0
C3-C4-O6: 108.8
N5-C4-O6: 123.3
C4-O6-C7: 117.4
O6-C7-C8: 117.9
O6-C7-C12: 120.4
C8-C7-C12: 121.6
C7-C8-C9: 119.1
C8-C9-C10: 120.2
C9-C10-C11: 119.9
C10-C11-C12: 120.4
C11-C12-C7: 118.9

COCC(=N)SC:

bond: length (Å)
C1-O2: 1.417
O2-C3: 1.402
C3-C4: 1.521
C4=N5: 1.270
C4-S6: 1.752
S6-C7: 1.796
C1-H8: 1.092
C1-H9: 1.085
C1-H10: 1.093
C3-H11: 1.096
C3-H12: 1.090
N5-H13: 1.021
C7-H14: 1.085
C7-H15: 1.087
C7-H16: 1.085

angle: value (degrees)
C1-O2-C3: 112.0
O2-C3-C4: 112.0
C3-C4-N5: 124.9
C3-C4-S6: 113.0
N5-C4-S6: 122.1
C4-S6-C7: 99.9

COCCC(=N)C(F)(F)F:

bond: length (Å)
C1-O2: 1.409
O2-C3: 1.409
C3-C4: 1.511
C4-C5: 1.496
C5=N6: 1.267
C5-C7: 1.523
C7-F8: 1.333
C7-F9: 1.336
C7-F10: 1.336
C1-H11: 1.094
C1-H12: 1.094
C1-H13: 1.086
C3-H14: 1.095
C3-H15: 1.095
C4-H16: 1.092
C4-H17: 1.092
N6-H18: 1.018

angle: value (degrees)
C1-O2-C3: 111.3
O2-C3-C4: 107.0
C3-C4-C5: 112.6
C4-C5-N6: 122.6
C4-C5-C7: 115.0
N6-C5-C7: 122.4
C5-C7-F8: 112.1
C5-C7-F9: 110.8
C5-C7-F10: 110.9
F8-C7-F9: 107.7
F8-C7-F10: 107.7
F9-C7-F10: 107.5